**Effects of one substituent, calculated (gas phase, 298.15 K, machine-learned potential, ±0.4 kcal/mol)**

**Bond dissociation enthalpy**

| substituent | molecule | product | bond dissociation enthalpy (kcal/mol) |
| --- | --- | --- | --- |
| methylthio | CSc1cccc(C(=O)NCC(=O)O)c1 | CSc1[c]c(C(=O)NCC(=O)O)ccc1 + [H] | 111.0 |
| hydroxy | O=C(O)CNC(=O)c1cccc(O)c1 | O=C(O)CNC(=O)c1[c]c(O)ccc1 + [H] | 114.2 |
| methoxycarbonyl | COC(=O)c1cccc(C(=O)NCC(=O)O)c1 | COC(=O)c1[c]c(C(=O)NCC(=O)O)ccc1 + [H] | 113.0 |
| ethyl | CCc1cccc(C(=O)NCC(=O)O)c1 | CCc1[c]c(C(=O)NCC(=O)O)ccc1 + [H] | 111.0 |
| aminomethyl | NCc1cccc(C(=O)NCC(=O)O)c1 | NCc1[c]c(C(=O)NCC(=O)O)ccc1 + [H] | 110.5 |
| methylsulfonyl | CS(=O)(=O)c1cccc(C(=O)NCC(=O)O)c1 | CS(=O)(=O)c1[c]c(C(=O)NCC(=O)O)ccc1 + [H] | 112.8 |
| methyl | Cc1cccc(C(=O)NCC(=O)O)c1 | Cc1[c]c(C(=O)NCC(=O)O)ccc1 + [H] | 111.0 |
| mercapto | O=C(O)CNC(=O)c1cccc(S)c1 | O=C(O)CNC(=O)c1[c]c(S)ccc1 + [H] | 111.6 |
| fluoro | O=C(O)CNC(=O)c1cccc(F)c1 | O=C(O)CNC(=O)c1[c]c(F)ccc1 + [H] | 114.0 |
| cyclopropyl | O=C(O)CNC(=O)c1cccc(C2CC2)c1 | O=C(O)CNC(=O)c1[c]c(C2CC2)ccc1 + [H] | 111.3 |
| acetyl | CC(=O)c1cccc(C(=O)NCC(=O)O)c1 | CC(=O)c1[c]c(C(=O)NCC(=O)O)ccc1 + [H] | 111.9 |
| carboxy | O=C(O)CNC(=O)c1cccc(C(=O)O)c1 | O=C(O)CNC(=O)c1[c]c(C(=O)O)ccc1 + [H] | 112.4 |
| nitro | O=C(O)CNC(=O)c1cccc([N+](=O)[O-])c1 | O=C(O)CNC(=O)c1[c]c([N+](=O)[O-])ccc1 + [H] | 114.0 |
| formyl | O=Cc1cccc(C(=O)NCC(=O)O)c1 | O=Cc1[c]c(C(=O)NCC(=O)O)ccc1 + [H] | 112.0 |
| chloro | O=C(O)CNC(=O)c1cccc(Cl)c1 | O=C(O)CNC(=O)c1[c]c(Cl)ccc1 + [H] | 113.0 |
| methoxy | COc1cccc(C(=O)NCC(=O)O)c1 | COc1[c]c(C(=O)NCC(=O)O)ccc1 + [H] | 114.9 |
| bromo | O=C(O)CNC(=O)c1cccc(Br)c1 | O=C(O)CNC(=O)c1[c]c(Br)ccc1 + [H] | 112.5 |
| dimethylamino | CN(C)c1cccc(C(=O)NCC(=O)O)c1 | CN(C)c1[c]c(C(=O)NCC(=O)O)ccc1 + [H] | 110.3 |
| ethynyl | C#Cc1cccc(C(=O)NCC(=O)O)c1 | C#Cc1[c]c(C(=O)NCC(=O)O)ccc1 + [H] | 112.4 |
| cyano | N#Cc1cccc(C(=O)NCC(=O)O)c1 | N#Cc1[c]c(C(=O)NCC(=O)O)ccc1 + [H] | 113.0 |
| acetoxy | CC(=O)Oc1cccc(C(=O)NCC(=O)O)c1 | CC(=O)Oc1[c]c(C(=O)NCC(=O)O)ccc1 + [H] | 111.3 |
| amino | Nc1cccc(C(=O)NCC(=O)O)c1 | Nc1[c]c(C(=O)NCC(=O)O)ccc1 + [H] | 112.2 |
| tert-butyl | CC(C)(C)c1cccc(C(=O)NCC(=O)O)c1 | CC(C)(C)c1[c]c(C(=O)NCC(=O)O)ccc1 + [H] | 109.7 |
| acetamido | CC(=O)Nc1cccc(C(=O)NCC(=O)O)c1 | CC(=O)Nc1[c]c(C(=O)NCC(=O)O)ccc1 + [H] | 110.4 |
| hydroxymethyl | O=C(O)CNC(=O)c1cccc(CO)c1 | O=C(O)CNC(=O)c1[c]c(CO)ccc1 + [H] | 111.3 |
| trifluoromethyl | O=C(O)CNC(=O)c1cccc(C(F)(F)F)c1 | O=C(O)CNC(=O)c1[c]c(C(F)(F)F)ccc1 + [H] | 112.6 |
| isopropyl | CC(C)c1cccc(C(=O)NCC(=O)O)c1 | CC(C)c1[c]c(C(=O)NCC(=O)O)ccc1 + [H] | 110.3 |
| vinyl | C=Cc1cccc(C(=O)NCC(=O)O)c1 | C=Cc1[c]c(C(=O)NCC(=O)O)ccc1 + [H] | 110.6 |
| carbamoyl | NC(=O)c1cccc(C(=O)NCC(=O)O)c1 | NC(=O)c1[c]c(C(=O)NCC(=O)O)ccc1 + [H] | 109.9 |
| H | O=C(O)CNC(=O)c1ccccc1 | O=C(O)CNC(=O)c1[c]cccc1 + [H] | 111.1 |

| substituent | molecule | product | bond dissociation enthalpy (kcal/mol) |
| --- | --- | --- | --- |
| fluoro | CP(C)C(Br)CF | CP(C)[CH]Br + [CH2]F | 86.0 |
| isopropenyl | C=C(C)CC(Br)P(C)C | [CH2]C(=C)C + CP(C)[CH]Br | 72.2 |
| difluoromethyl | CP(C)C(Br)CC(F)F | CP(C)[CH]Br + [CH2]C(F)F | 87.3 |
| dihydroxyboryl | CP(C)C(Br)CB(O)O | CP(C)[CH]Br + [CH2]B(O)O | 82.6 |
| hydroxy | CP(C)C(Br)CO | CP(C)[CH]Br + [CH2]O | 83.5 |
| 4-pyridyl | CP(C)C(Br)Cc1ccncc1 | CP(C)[CH]Br + [CH2]c1ccncc1 | 74.1 |
| H | CC(Br)P(C)C | [CH3] + CP(C)[CH]Br | 85.7 |
| methyl | CCC(Br)P(C)C | [CH2]C + CP(C)[CH]Br | 85.0 |

**Proton affinity**

| substituent | molecule | product | proton affinity (kcal/mol) |
| --- | --- | --- | --- |
| tert-butyl | C=NCC(C)(C)C | C=[NH+]CC(C)(C)C | 220.7 |
| acetyl | C=NCC(C)=O | C=[NH+]CC(C)=O | 218.2 |
| carboxy | C=NCC(=O)O | C=[NH+]CC(=O)O | 214.2 |
| 2-thienyl | C=NCc1cccs1 | C=[NH+]Cc1cccs1 | 218.9 |
| dimethylamino | C=NCN(C)C | C=[NH+]CN(C)C | 219.8 |
| hydroxy | C=NCO | C=[NH+]CO | 214.1 |
| methyl | C=NCC | C=[NH+]CC | 217.8 |
| 4-chlorophenyl | C=NCc1ccc(Cl)cc1 | C=[NH+]Cc1ccc(Cl)cc1 | 217.6 |
| isopropyl | C=NCC(C)C | C=[NH+]CC(C)C | 220.0 |
| methylthio | C=NCSC | C=[NH+]CSC | 216.3 |
| cyanomethyl | C=NCCC#N | C=[NH+]CCC#N | 209.7 |
| 4-aminophenyl | C=NCc1ccc(N)cc1 | C=[NH+]Cc1ccc(N)cc1 | 226.9 |
| methylsulfinyl | C=NCS(C)=O | C=[NH+]CS(C)=O | 213.5 |
| difluoromethyl | C=NCC(F)F | C=[NH+]CC(F)F | 209.5 |
| 4-methoxyphenyl | C=NCc1ccc(OC)cc1 | C=[NH+]Cc1ccc(OC)cc1 | 223.2 |
| 4-methylphenyl | C=NCc1ccc(C)cc1 | C=[NH+]Cc1ccc(C)cc1 | 223.7 |
| chloromethyl | C=NCCCl | C=[NH+]CCCl | 214.5 |
| formyl | C=NCC=O | C=[NH+]CC=O | 213.5 |
| 4-fluorophenyl | C=NCc1ccc(F)cc1 | C=[NH+]Cc1ccc(F)cc1 | 219.4 |
| 4-pyridyl | C=NCc1ccncc1 | C=[NH+]Cc1ccncc1 | 215.3 |
| carboxymethyl | C=NCCC(=O)O | C=[NH+]CCC(=O)O | 221.9 |
| chloro | C=NCCl | C=[NH+]CCl | 207.2 |
| carbamoyl | C=NCC(N)=O | C=[NH+]CC(N)=O | 217.4 |
| 4-cyanophenyl | C=NCc1ccc(C#N)cc1 | C=[NH+]Cc1ccc(C#N)cc1 | 212.5 |
| cyclobutyl | C=NCC1CCC1 | C=[NH+]CC1CCC1 | 220.4 |
| methylsulfonyl | C=NCS(C)(=O)=O | C=[NH+]CS(C)(=O)=O | 207.5 |
| 2-hydroxyethyl | C=NCCCO | C=[NH+]CCCO | 226.2 |
| H | C=NC | C=[NH+]C | 215.0 |
| 2-furyl | C=NCc1ccco1 | C=[NH+]Cc1ccco1 | 218.8 |
| methoxy | C=NCOC | C=[NH+]COC | 216.0 |
| cyclopropyl | C=NCC1CC1 | C=[NH+]CC1CC1 | 220.9 |
| methoxycarbonyl | C=NCC(=O)OC | C=[NH+]CC(=O)OC | 218.9 |
| phenoxy | C=NCOc1ccccc1 | C=[NH+]COc1ccccc1 | 214.3 |
| 2-oxopropyl | C=NCCC(C)=O | C=[NH+]CCC(C)=O | 224.7 |
| trifluoromethoxy | C=NCOC(F)(F)F | C=[NH+]COC(F)(F)F | 204.0 |
| methoxymethyl | C=NCCOC | C=[NH+]CCOC | 222.5 |
| trimethylsilyl | C=NC[Si](C)(C)C | C=[NH+]C[Si](C)(C)C | 223.2 |
| acetamido | C=NCNC(C)=O | C=[NH+]CNC(C)=O | 220.2 |
| 4-nitrophenyl | C=NCc1ccc([N+](=O)[O-])cc1 | C=[NH+]Cc1ccc([N+](=O)[O-])cc1 | 211.9 |
| phenyl | C=NCc1ccccc1 | C=[NH+]Cc1ccccc1 | 221.9 |